**Reaction energies, computed (gas phase, 298.15 K, ±3 kJ/mol)**

reaction: heat of reaction (kJ/mol)
CN=C(CCOC)OC + methane (C) → CCC(=NC)OC + dimethyl ether (COC): 24.8
CN=C(CCOC)OC + chlorine (ClCl) → CN=C(OC)C(Cl)COC + hydrogen chloride (Cl): -109.1
CN=C(CCc1ccccc1)OC + nitric acid (O[N+](=O)[O-]) → CN=C(CCc1cccc([N+](=O)[O-])c1)OC + water (O): -129.9
CN=C(CCc1ccccc1)OC + hydrogen ([H][H]) → CNC(CCc1ccccc1)OC: -53.7
CN=C(CNC(C)=O)OC + methane (C) → CN=C(C)OC + N-methylacetamide (CNC(C)=O): 11.3
CN=C(CNC(C)=O)OC + chlorine (ClCl) → CN=C(OC)C(Cl)NC(C)=O + hydrogen chloride (Cl): -114.8
CN=C(CO)OC + chlorine (ClCl) → COC(CO)=NCCl + hydrogen chloride (Cl): -125.4
CN=C(CO)OC + methane (C) → ethanol (CCO) + CN=COC: 17.4
CN=C(COC(C)=O)OC + chlorine (ClCl) → COC(COC(C)=O)=NCCl + hydrogen chloride (Cl): -128.8
CN=C(COC(C)=O)OC + chlorine (ClCl) → CN=C(COC(=O)CCl)OC + hydrogen chloride (Cl): -96.0
CN=C(COC(F)(F)F)OC + chlorine (ClCl) → CN=C(OC)C(Cl)OC(F)(F)F + hydrogen chloride (Cl): -108.3
CN=C(COC(F)(F)F)OC + methane (C) → CN=C(C)OC + COC(F)(F)F: -0.1
CN=C(COc1ccccc1)OC + chlorine (ClCl) → COC(COc1ccccc1)=NCCl + hydrogen chloride (Cl): -123.8
CN=C(COc1ccccc1)OC + chlorine (ClCl) → CN=C(COc1cccc(Cl)c1)OC + hydrogen chloride (Cl): -123.0
CN=C(C[Si](C)(C)C)OC + methane (C) → CN=C(C)OC + C[Si](C)(C)C: 12.8
CN=C(C[Si](C)(C)C)OC + chlorine (ClCl) → CN=C(C[Si](C)(C)C)OCCl + hydrogen chloride (Cl): -128.2
CN=C(Cc1ccc(C(F)(F)F)cc1)OC + chlorine (ClCl) → CN=C(Cc1ccc(C(F)(F)F)c(Cl)c1)OC + hydrogen chloride (Cl): -109.6
CN=C(Cc1ccc(C(F)(F)F)cc1)OC + methane (C) → CN=C(C)OC + Cc1ccc(C(F)(F)F)cc1: 6.3
CN=C(Cc1ccc(Cl)cc1)OC + nitric acid (O[N+](=O)[O-]) → CN=C(Cc1ccc(Cl)c([N+](=O)[O-])c1)OC + water (O): -98.3
CN=C(Cc1ccc(Cl)cc1)OC + methane (C) → CN=C(C)OC + Cc1ccc(Cl)cc1: 7.1
CN=C(Cc1ccccc1)OC + chlorine (ClCl) → CN=C(Cc1cccc(Cl)c1)OC + hydrogen chloride (Cl): -123.7
CN=C(Cc1ccccc1)OC + nitric acid (O[N+](=O)[O-]) → CN=C(Cc1cccc([N+](=O)[O-])c1)OC + water (O): -128.3
CN=C(Cc1ccco1)OC + methane (C) → CN=C(C)OC + 2-methylfuran (Cc1ccco1): 2.9
CN=C(Cc1ccco1)OC + chlorine (ClCl) → CN=C(Cc1ccc(Cl)o1)OC + hydrogen chloride (Cl): -111.0